## Computed geometry (gas phase, Å, at the energy minimum)

### C#Cc1nsc(/C=N\c2nc(C(=O)O)c(CC)nc2N)n1, C12H10N6O2S

Rotational constants (GHz): 0.503, 0.180, 0.151

31
C#Cc1nsc(/C=N\c2nc(C(=O)O)c(CC)nc2N)n1
O 0.850 -1.762 -2.473
N -0.709 -0.606 3.357
C 3.984 5.599 -1.297
N 0.544 -1.030 0.014
H -4.782 -1.730 -1.345
H -3.496 -2.858 0.468
H -3.338 -0.847 -1.836
C -0.398 -1.912 -2.007
H 3.273 0.917 2.104
C 0.508 -0.712 1.285
H -1.472 -0.972 3.896
N 1.811 2.878 -1.639
C -1.708 -1.811 0.188
C -0.551 -1.574 -0.558
N -1.742 -1.494 1.494
N 1.632 -0.248 1.965
H -2.743 -3.145 -1.115
N 3.044 2.604 0.299
C 2.287 1.527 0.324
C 3.414 4.561 -1.078
C 2.739 3.331 -0.813
C 2.405 0.658 1.506
H -4.078 -0.532 -0.257
C -2.972 -2.393 -0.366
H 1.393 -1.442 -1.736
O -1.294 -2.282 -2.717
C -3.846 -1.304 -0.989
C -0.666 -0.958 2.051
H 0.168 -0.433 3.817
H 4.486 6.515 -1.492
S 1.257 1.459 -1.049

### C#Cc1nsc(N(CC)C(=O)[C@H]2[C@H](C(=O)O)[C@H]2S(N)(=O)=O)n1, C11H12N4O5S2

Rotational constants (GHz): 0.460, 0.137, 0.130

34
C#Cc1nsc(N(CC)C(=O)[C@H]2[C@H](C(=O)O)[C@H]2S(N)(=O)=O)n1
H -3.975 3.187 3.019
H 2.050 -6.357 -4.042
N 1.393 -4.201 -0.128
C -2.608 2.640 1.878
O 1.928 3.442 1.803
N -0.339 -0.870 -0.653
C 1.785 -5.665 -3.281
C 1.130 -3.951 -1.391
H 1.382 -0.141 -2.650
C -0.651 -0.296 -1.973
C -1.064 1.164 0.505
C -0.249 2.313 1.032
O -3.012 3.285 0.945
H 0.785 1.321 -1.868
C -1.392 1.788 1.842
H 2.038 1.742 3.598
O 2.059 1.333 0.493
O -0.095 -0.715 1.581
H -0.886 -1.137 -2.618
H -1.547 0.308 -1.877
C -0.469 -0.204 0.532
N 0.507 -2.781 -1.733
S 0.860 -2.927 0.771
H 1.446 0.329 2.831
N 1.405 1.334 2.928
S 1.452 2.131 1.511
H -1.722 1.434 -0.304
H -1.148 1.208 2.718
H -0.391 3.263 0.534
C 1.486 -4.884 -2.414
O -3.205 2.608 3.077
C 0.513 0.501 -2.530
H 0.245 0.906 -3.505
C 0.290 -2.107 -0.633

### C#Cc1nsc(N(CC)C(=O)[C@H]2[C@H](C(=O)O)[C@@H]2S(N)(=O)=O)n1, C11H12N4O5S2

Rotational constants (GHz): 0.570, 0.117, 0.110

34
C#Cc1nsc(N(CC)C(=O)[C@H]2[C@H](C(=O)O)[C@@H]2S(N)(=O)=O)n1
S 3.603 0.364 0.731
O -2.571 -2.448 2.041
C -0.089 0.308 -2.369
H -3.384 -2.909 2.287
S -3.125 1.275 0.661
C 6.221 -0.192 -3.468
C -1.589 0.871 1.427
H 1.222 -1.398 -2.251
C 0.497 -0.881 -1.631
O -2.878 2.366 -0.219
H -0.994 1.727 1.716
O -3.663 0.037 0.198
C 4.526 -0.036 -1.459
H 0.704 0.990 -2.668
C -0.863 -0.338 0.865
H -0.603 -0.033 -3.267
H 6.905 -0.251 -4.279
N 3.215 -0.377 -1.662
H -0.806 0.852 -1.755
N 1.222 -0.471 -0.416
H -4.257 1.122 2.564
O 1.260 0.215 1.736
H -0.266 -1.599 -1.344
N -4.103 1.810 1.835
N 4.913 0.371 -0.271
C 5.450 -0.122 -2.546
H -1.404 -0.868 0.099
O -3.589 -0.829 3.207
C -2.662 -1.213 2.539
C 0.616 -0.188 0.778
C 2.579 -0.209 -0.531
H -3.874 2.737 2.161
H -0.754 -0.307 3.055
C -1.458 -0.376 2.236